A distorted molecule: calculated positions (Å), relaxed positions (Å), forces (eV/Å, ±0.009) and work on the way back, half of force times distance (eV); atoms in the order of the SMILES, hydrogens last

CC(=O)CO[SiH2]Br

{"atoms": ["C", "C", "O", "C", "O", "Si", "Br", "H", "H", "H", "H", "H", "H", "H"],
 "positions": [[0.09, -1.86, -1.32], [-0.3, -0.73, -0.41], [-1.02, -0.88, 0.55], [0.29, 0.64, -0.79], [-0.17, 1.63, 0.12], [-0.38, 1.62, 1.74], [1.27, 0.48, 2.69], [-0.52, -2.73, -1.1], [-0.03, -1.58, -2.37], [1.14, -2.1, -1.17], [0.07, 0.89, -1.74], [1.39, 0.53, -0.63], [-1.65, 1.1, 2.22], [-0.21, 3.02, 2.14]],
 "relaxed_positions": [[0.09, -1.86, -1.32], [-0.3, -0.73, -0.41], [-1.02, -0.88, 0.55], [0.31, 0.62, -0.71], [-0.17, 1.63, 0.12], [-0.38, 1.62, 1.74], [1.27, 0.48, 2.69], [-0.52, -2.73, -1.1], [-0.03, -1.58, -2.37], [1.14, -2.1, -1.17], [0.07, 0.89, -1.74], [1.39, 0.53, -0.63], [-1.65, 1.1, 2.22], [-0.21, 3.02, 2.14]],
 "forces": [[0.04, -0.1, 0.08], [-0.22, 0.29, -0.67], [0.35, 0.2, -0.13], [1.29, -1.32, 5.53], [0.04, -0.12, -0.82], [0.05, -0.06, -0.26], [0.01, -0.01, 0.01], [0.02, -0.02, -0.01], [-0.01, 0.02, 0.01], [0.02, -0.01, 0.0], [-0.8, 1.02, -3.26], [-0.78, 0.13, -0.5], [0.01, 0.0, 0.01], [0.01, -0.01, 0.0]],
 "work": [[0.0], [0.0], [0.0], [0.25], [0.0], [0.0], [0.0], [0.0], [0.0], [0.0], [0.0], [0.0], [0.0], [0.0]]}

Sum of the work: 0.25 eV. Energy above the relaxed shape: 0.24 eV